# Electron affinities of radicals (computed, isolated molecules, 298.15 K, machine-learned potential, ±2 kJ/mol)

{"radical": "CCOC1C[N]CC1OC(F)(F)F", "anion": "CCOC1C[N-]CC1OC(F)(F)F", "electron_affinity_kj_per_mol": 117.8}
{"radical": "C#CCC([O])CCC=C", "anion": "C#CCC([O-])CCC=C", "electron_affinity_kj_per_mol": 231.4}
{"radical": "CP(C)C(N)(O)[CH]C(=O)O", "anion": "CP(C)C(N)(O)[CH-]C(=O)O", "electron_affinity_kj_per_mol": 233.2}
{"radical": "C#Cc1cnccc1[S]", "anion": "C#Cc1cnccc1[S-]", "electron_affinity_kj_per_mol": 292.0}
{"radical": "[C]#CCC(O)CCC=C", "anion": "[C-]#CCC(O)CCC=C", "electron_affinity_kj_per_mol": 317.9}
{"radical": "[O]C(=O)N1CCN(C(=O)O)CC1", "anion": "O=C([O-])N1CCN(C(=O)O)CC1", "electron_affinity_kj_per_mol": 353.3}
{"radical": "[C]#Cc1cnccc1S", "anion": "[C-]#Cc1cnccc1S", "electron_affinity_kj_per_mol": 358.1}
{"radical": "CP(C)C(N)(O)CC([O])=O", "anion": "CP(C)C(N)(O)CC(=O)[O-]", "electron_affinity_kj_per_mol": 398.8}